Enthalpies of isomers (computed, gas phase, 298.15 K)

C16H30N4O3S (±1.4 kJ/mol)

isomer                                                               enthalpy above the lowest of these (kJ/mol)
N[C@@]1(S(=O)(=O)[C@@H]2CCCC[C@@H]3NCN[C@H]32)CN[C@@H]2OCCCC[C@H]21  0.0
N[C@@]1(S(=O)(=O)[C@@H]2CCCC[C@@H]3NCN[C@@H]32)CN[C@H]2OCCCC[C@H]21  2.4
N[C@@]1(S(=O)(=O)[C@@H]2CCCC[C@@H]3NCN[C@H]32)CN[C@H]2OCCCC[C@H]21   3.7
N[C@@]1(S(=O)(=O)[C@@H]2CCCC[C@@H]3NCN[C@H]32)CN[C@H]2OCCCC[C@@H]21  21.9

C5H8N2O3 (±0.8 kJ/mol)

isomer                          enthalpy above the lowest of these (kJ/mol)
NC/C=C\[C@@H](C=O)[N+](=O)[O-]  2.2
NC/C=C/[C@@H](C=O)[N+](=O)[O-]  0.0

C7H10BrCl (±0.8 kJ/mol)

isomer                    enthalpy above the lowest of these (kJ/mol)
ClC[C@@H]1CCC=C[C@H]1Br   1.4
ClC[C@@H]1CCC=C[C@@H]1Br  0.0

C10H21N3O2 (±1 kJ/mol)

isomer                                  enthalpy above the lowest of these (kJ/mol)
CCN[C@@H]1CCC[C@H]2C[C@]21NO[C@@H](N)O  0.0
CCN[C@@H]1CCC[C@@H]2C[C@]21NO[C@H](N)O  125.2
CCN[C@@H]1CCC[C@H]2C[C@@]21NO[C@H](N)O  131.6

C9H12ClN7OS (±3 kJ/mol)

isomer                               enthalpy above the lowest of these (kJ/mol)
CN(c1cnns1)c1nc([C@@H](Cl)CO)nnc1CN  137.6
NNc1nc(Sc2cc(N)c(Cl)nc2CCO)n[nH]1    0.0

C11H16N4O4 (±1.2 kJ/mol)

isomer                                   enthalpy above the lowest of these (kJ/mol)
CN(C(=O)c1cnc(C(/C=N\O)=N\O)o1)C(C)(C)C  10.5
CN(C(=O)c1cnc(C(/C=N\O)=N/O)o1)C(C)(C)C  18.3
CN(C(=O)c1cnc(C(/C=N/O)=N/O)o1)C(C)(C)C  2.6
CN(C(=O)c1cnc(C(/C=N/O)=N\O)o1)C(C)(C)C  0.0

C13H14ClFN2O2 (±1.2 kJ/mol)

isomer                                         enthalpy above the lowest of these (kJ/mol)
CCO[C@@H]1c2ncc(O)cc2[C@@H](Cl)CC[C@@]1(F)C#N  0.0
CCO[C@@H]1c2ncc(O)cc2[C@H](Cl)CC[C@@]1(F)C#N   4.5
CCO[C@@H]1c2ncc(O)cc2[C@@H](Cl)CC[C@]1(F)C#N   2.6
CCO[C@@H]1c2ncc(O)cc2[C@H](Cl)CC[C@]1(F)C#N    6.5

C3H7NO2S (±1.4 kJ/mol)

isomer             enthalpy above the lowest of these (kJ/mol)
CSNCC(=O)O         42.1
COC(=O)[C@@H](N)S  35.5
CS[C@@H](N)C(=O)O  0.0
NCSCC(=O)O         5.1
NC(=O)CSCO         4.1
CCSC[N+](=O)[O-]   307.5